Conformers of CS(=O)(=O)c1cocc1C=O (calculated, isolated molecules, atoms numbered as in the SMILES, hydrogens last, ±0.1 kcal/mol)

| conformer | shape | energy above the lowest (kcal/mol) |
| --- | --- | --- |
| 1 | C1-S2-C5-C6 -121°; C8-C9-C10-O11 167° | 0.00 |
| 2 | C1-S2-C5-C6 -103°; C8-C9-C10-O11 5° | 0.73 |
| 3 | C1-S2-C5-C6 0°; C8-C9-C10-O11 1° | 3.69 |
| 4 | C1-S2-C5-C6 0°; C8-C9-C10-O11 -180° | 6.13 |